**Conformers (computed, isolated molecules, atoms numbered as in the SMILES, hydrogens last, ±0.004 eV)**

**C[Si](C)(C)[C@@H]1C[C@@H]2[C@@H]1OCN[C@@H]2S(=O)(=O)[C@@H](O)NC(N)=O**

| conformer | shape | relative energy (eV) |
| --- | --- | --- |
| 1 | C1-Si2-C5-C6 -71°; N11-C12-S13-O14 167°; C12-S13-C16-O17 146°; S13-C16-O17-H41 -32°; S13-C16-N18-C19 105°; C6 on C7 equatorial; C5 on C8 equatorial; S13 on C12 axial; hydrogen bond N11-H···O21 2.03 Å; hydrogen bond O17-H···O14 2.06 Å | 0.000 |
| 2 | C1-Si2-C5-C6 171°; N11-C12-S13-O14 -171°; C12-S13-C16-O17 -173°; S13-C16-O17-H41 45°; S13-C16-N18-C19 91°; C6 on C7 equatorial; C5 on C8 equatorial; S13 on C12 axial; hydrogen bond O17-H···O15 2.29 Å | 0.041 |
| 3 | C1-Si2-C5-C6 -72°; N11-C12-S13-O14 172°; C12-S13-C16-O17 45°; S13-C16-O17-H41 -179°; S13-C16-N18-C19 121°; C6 on C7 equatorial; C5 on C8 equatorial; S13 on C12 axial | 0.065 |
| 4 | C1-Si2-C5-C6 52°; N11-C12-S13-O14 168°; C12-S13-C16-O17 -84°; S13-C16-O17-H41 -45°; S13-C16-N18-C19 96°; hydrogen bond O17-H···O15 2.29 Å; hydrogen bond N20-H···O14 2.21 Å | 0.157 |
| 5 | C1-Si2-C5-C6 51°; N11-C12-S13-O14 -74°; C12-S13-C16-O17 162°; S13-C16-O17-H41 -43°; S13-C16-N18-C19 96°; hydrogen bond O17-H···O14 2.25 Å | 0.174 |

**C[Si](C)(C)[C@@H]1C[C@@H]2[C@@H]1OCN[C@@H]2S(=O)(=O)[C@H](O)NC(N)=O**

| conformer | shape | relative energy (eV) |
| --- | --- | --- |
| 1 | C1-Si2-C5-C6 169°; N11-C12-S13-O14 -50°; C12-S13-C16-O17 -155°; S13-C16-O17-H41 38°; S13-C16-N18-C19 -90°; C6 on C7 equatorial; C5 on C8 equatorial; S13 on C12 axial; hydrogen bond O17-H···O14 2.15 Å | 0.000 |
| 2 | C1-Si2-C5-C6 47°; N11-C12-S13-O14 176°; C12-S13-C16-O17 -151°; S13-C16-O17-H41 35°; S13-C16-N18-C19 -85°; C6 on C7 equatorial; C5 on C8 equatorial; S13 on C12 axial; hydrogen bond O17-H···O15 2.10 Å | 0.024 |
| 3 | C1-Si2-C5-C6 -71°; N11-C12-S13-O14 -58°; C12-S13-C16-O17 -62°; S13-C16-O17-H41 45°; S13-C16-N18-C19 -127°; C6 on C7 equatorial; C5 on C8 equatorial; S13 on C12 axial; hydrogen bond O17-H···N11 1.92 Å | 0.062 |
| 4 | C1-Si2-C5-C6 -70°; N11-C12-S13-O14 -171°; C12-S13-C16-O17 60°; S13-C16-O17-H41 -94°; S13-C16-N18-C19 89°; C6 on C7 equatorial; C5 on C8 equatorial; S13 on C12 axial; hydrogen bond O17-H···O21 1.76 Å | 0.069 |